Conformers (computed, gas phase, atoms numbered as in the SMILES, hydrogens last, machine-learned potential, ±0.4 kJ/mol)

CCc1ccc(Cl)cc1:

conformer: shape | energy above the lowest (kJ/mol)
1: C1-C2-C3-C4 -89° | 0.00
2: C1-C2-C3-C4 -180° | 3.23

COC(=O)CSSCP(C)C:

1: C1-O2-C3-O4 2°; O2-C3-C5-S6 73°; C3-C5-S6-S7 52°; C5-S6-S7-C8 88°; S6-S7-C8-P9 -70° | 0.00
2: C1-O2-C3-O4 -2°; O2-C3-C5-S6 -84°; C3-C5-S6-S7 -74°; C5-S6-S7-C8 90°; S6-S7-C8-P9 -164° | 0.61
3: C1-O2-C3-O4 -3°; O2-C3-C5-S6 -167°; C3-C5-S6-S7 81°; C5-S6-S7-C8 -80°; S6-S7-C8-P9 103° | 2.44
4: C1-O2-C3-O4 -4°; O2-C3-C5-S6 -74°; C3-C5-S6-S7 -29°; C5-S6-S7-C8 -74°; S6-S7-C8-P9 174° | 2.88
5: C1-O2-C3-O4 -2°; O2-C3-C5-S6 -85°; C3-C5-S6-S7 -76°; C5-S6-S7-C8 90°; S6-S7-C8-P9 -169° | 3.17

CO[C@H]1COC(=O)[C@@H]1F:

1: C1-O2-C3-C4 175° | 0.00
2: C1-O2-C3-C4 168° | 4.59
3: C1-O2-C3-C4 76° | 4.90
4: C1-O2-C3-C4 80° | 6.18
5: C1-O2-C3-C4 -56° | 13.49

Clc1ccc(/C=C/[C@H]2C[C@H]2c2cccs2)cc1:

1: C4-C5-C6-C7 -17°; C6-C7-C8-C9 148°; C9-C10-C11-C12 -32° | 0.00
2: C4-C5-C6-C7 -4°; C6-C7-C8-C9 148°; C9-C10-C11-C12 -31° | 0.32
3: C4-C5-C6-C7 -6°; C6-C7-C8-C9 149°; C9-C10-C11-C12 136° | 2.12
4: C4-C5-C6-C7 20°; C6-C7-C8-C9 19°; C9-C10-C11-C12 158° | 7.24